**Proton affinities (calculated, isolated molecules, 298.15 K, ±2 kJ/mol)**

COC(=O)CC(=S)OCc1ccc(C#N)cc1

ion formed	atom	proton affinity (kJ/mol)
COC(=[OH+])CC(=S)OCc1ccc(C#N)cc1	O	862.7
COC(=O)CC(=[SH+])OCc1ccc(C#N)cc1	S	840.3
COC(=O)CC(=S)OCc1ccc(C#[NH+])cc1	N	836.6
C[OH+]C(=O)CC(=S)OCc1ccc(C#N)cc1	O	731.1

N#Cc1ccnc(CN)n1

ion formed	atom	proton affinity (kJ/mol)
N#Cc1ccnc(C[NH3+])n1	N	909.2
N#Cc1cc[nH+]c(CN)n1	N	903.8
N#Cc1ccnc(CN)[nH+]1	N	897.0
[NH+]#Cc1ccnc(CN)n1	N	771.6

C=C(CN)C1CC1

ion formed	atom	proton affinity (kJ/mol)
C=C(C[NH3+])C1CC1	N	929.0

CC(C)(C)CNCC(N)=O

ion formed	atom	proton affinity (kJ/mol)
CC(C)(C)C[NH2+]CC(N)=O	N	960.7

CN(C)CC(=O)C(=O)O

ion formed	atom	proton affinity (kJ/mol)
C[NH+](C)CC(=O)C(=O)O	N	932.2

CSCSC(=O)Cc1ccc(C#N)cc1

ion formed	atom	proton affinity (kJ/mol)
CSCSC(=[OH+])Cc1ccc(C#N)cc1	O	833.4
C[SH+]CSC(=O)Cc1ccc(C#N)cc1	S	830.6
CSCSC(=O)Cc1ccc(C#[NH+])cc1	N	816.5
CSC[SH+]C(=O)Cc1ccc(C#N)cc1	S	777.9

C=CCC=NN

ion formed	atom	proton affinity (kJ/mol)
C=CCC=[NH+]N	N	903.8
C=CCC=N[NH3+]	N	877.3

NCC1CC(c2ccccc2)CCC1=O

ion formed	atom	proton affinity (kJ/mol)
[NH3+]CC1CC(c2ccccc2)CCC1=O	N	954.8

CC(C)CNS(=O)(=O)CC=O

ion formed	atom	proton affinity (kJ/mol)
CC(C)CNS(=O)(=[OH+])CC=O	O	823.0

CC(=O)NC1=CCCC1

ion formed	atom	proton affinity (kJ/mol)
CC(=[OH+])NC1=CCCC1	O	897.9

FC(F)(F)OC1C=CC=C1

ion formed	atom	proton affinity (kJ/mol)
FC(F)(F)[OH+]C1C=CC=C1	O	708.7